Reaction enthalpies from bond strengths (calculated, gas phase, 298.15 K, bond dissociation enthalpies in kJ/mol, ±1.9 kJ/mol)

C#CCP(C)(C)=O + hydrogen fluoride (F) -> fluoroacetylene (C#CF) + trimethylphosphine oxide (CP(C)(C)=O); broken C-C in C#CCP(C)(C)=O 527.3, F-H in hydrogen fluoride (F) 570.3; formed C-F in fluoroacetylene (C#CF) 542.4, C-H in trimethylphosphine oxide (CP(C)(C)=O) 430.9; ΔH 1097.6 - 973.3 = 124.3 kJ/mol